Calculated tautomers (isolated molecules, 298.15 K, from a machine-learned potential, ±0.5 kcal/mol)

{"tautomer_a": "OB(O)C1CCC(C=C(O)O)C1", "tautomer_b": "O=C(O)CC1CCC(B(O)O)C1", "delta_h_a_to_b_kcal_per_mol": -27.5, "delta_g_a_to_b_kcal_per_mol": -26.0}
{"tautomer_a": "OC(O)=CC1CCC(c2cccs2)C1", "tautomer_b": "O=C(O)CC1CCC(c2cccs2)C1", "delta_h_a_to_b_kcal_per_mol": -26.0, "delta_g_a_to_b_kcal_per_mol": -25.9}
{"tautomer_a": "OC(O)=CC1CCC(c2ccncc2)C1", "tautomer_b": "O=C(O)CC1CCC(c2ccncc2)C1", "delta_h_a_to_b_kcal_per_mol": -25.7, "delta_g_a_to_b_kcal_per_mol": -25.1}
{"tautomer_a": "O=C(O)C1CCC(=CO)C1", "tautomer_b": "O=CC1CCC(C(=O)O)C1", "delta_h_a_to_b_kcal_per_mol": -7.4, "delta_g_a_to_b_kcal_per_mol": -7.3}
{"tautomer_a": "O=CC1CCC(=C(O)O)C1", "tautomer_b": "O=CC1CCC(C(=O)O)C1", "delta_h_a_to_b_kcal_per_mol": -24.2, "delta_g_a_to_b_kcal_per_mol": -23.8}
{"tautomer_a": "OC=C1CCC(=C(O)O)C1", "tautomer_b": "O=CC1CCC(C(=O)O)C1", "delta_h_a_to_b_kcal_per_mol": -32.6, "delta_g_a_to_b_kcal_per_mol": -31.9}
{"tautomer_a": "OC=C1CCC(C2CCC2)C1", "tautomer_b": "O=CC1CCC(C2CCC2)C1", "delta_h_a_to_b_kcal_per_mol": -7.0, "delta_g_a_to_b_kcal_per_mol": -7.0}
{"tautomer_a": "O=CC1CCC(=CO)C1", "tautomer_b": "O=CC1CCC(C=O)C1", "delta_h_a_to_b_kcal_per_mol": -7.6, "delta_g_a_to_b_kcal_per_mol": -7.3}
{"tautomer_a": "OC=C1CCC(=CO)C1", "tautomer_b": "O=CC1CCC(C=O)C1", "delta_h_a_to_b_kcal_per_mol": -16.0, "delta_g_a_to_b_kcal_per_mol": -15.7}